Enthalpies of isomers of C20H27NO2S (computed, isolated molecules, 298.15 K, ±0.015 eV)

isomer: enthalpy above the lowest of these (eV)
O=C(N[C@H]1CO[C@@H]2CCSC[C@@H]21)c1ccc2c(c1)CCCCCC2: 0.000
O=C(N[C@H]1CO[C@H]2CCSC[C@@H]12)c1ccc2c(c1)CCCCCC2: 0.049
O=C(N[C@H]1CO[C@H]2CCSC[C@H]12)c1ccc2c(c1)CCCCCC2: 0.133
O=C(N[C@H]1CO[C@@H]2CCSC[C@H]21)c1ccc2c(c1)CCCCCC2: 0.281